**Computed effects of one substituent (gas phase, 298.15 K, machine-learned potential, ±0.5 kcal/mol)**

Bond dissociation enthalpy:

substituent: molecule | product | bond dissociation enthalpy (kcal/mol)
carboxy: CC(=O)NCC(C)CC(=O)O | [CH2]C(CNC(C)=O)CC(=O)O + [H] | 101.9
methylthio: CSCC(C)CNC(C)=O | [CH2]C(CNC(C)=O)CSC + [H] | 101.8
acetamido: CC(=O)NCC(C)CNC(C)=O | [CH2]C(CNC(C)=O)CNC(C)=O + [H] | 101.6
benzyl: CC(=O)NCC(C)CCc1ccccc1 | [CH2]C(CCc1ccccc1)CNC(C)=O + [H] | 101.3
nitro: CC(=O)NCC(C)C[N+](=O)[O-] | [CH2]C(CNC(C)=O)C[N+](=O)[O-] + [H] | 102.2
cyclopropyl: CC(=O)NCC(C)CC1CC1 | [CH2]C(CNC(C)=O)CC1CC1 + [H] | 100.7
carbamoyl: CC(=O)NCC(C)CC(N)=O | [CH2]C(CNC(C)=O)CC(N)=O + [H] | 102.0
methoxy: COCC(C)CNC(C)=O | [CH2]C(CNC(C)=O)COC + [H] | 101.9
cyano: CC(=O)NCC(C)CC#N | [CH2]C(CC#N)CNC(C)=O + [H] | 102.6
H: CC(=O)NCC(C)C | [CH2]C(C)CNC(C)=O + [H] | 101.7
acetyl: CC(=O)CC(C)CNC(C)=O | [CH2]C(CNC(C)=O)CC(C)=O + [H] | 101.6
dimethylamino: CC(=O)NCC(C)CN(C)C | [CH2]C(CNC(C)=O)CN(C)C + [H] | 101.9

Hydrogenation of the C=O bond with [H][H]:

substituent: molecule | product | reaction enthalpy (kcal/mol)
tert-butyl: CC(C)(C)CC(C#N)CC=O | CC(C)(C)CC(C#N)CCO | -18.0
chloro: N#CC(CCl)CC=O | N#CC(CCl)CCO | -18.1
4-methylphenyl: Cc1ccc(CC(C#N)CC=O)cc1 | Cc1ccc(CC(C#N)CCO)cc1 | -17.7
methoxycarbonyl: COC(=O)CC(C#N)CC=O | COC(=O)CC(C#N)CCO | -19.6
H: CC(C#N)CC=O | CC(C#N)CCO | -18.4
phenyl: N#CC(CC=O)Cc1ccccc1 | N#CC(CCO)Cc1ccccc1 | -17.6

Proton affinity:

substituent: molecule | product | proton affinity (kcal/mol)
dimethylamino: CN(C)CNC(=O)CN | CN(C)CNC(=[OH+])CN | 222.3
fluoro: NCC(=O)NCF | NCC(=[OH+])NCF | 211.8
isopropenyl: C=C(C)CNC(=O)CN | C=C(C)CNC(=[OH+])CN | 221.8
2-thienyl: NCC(=O)NCc1cccs1 | NCC(=[OH+])NCc1cccs1 | 221.8
carbamoyl: NCC(=O)NCC(N)=O | NCC(=[OH+])NCC(N)=O | 224.0
nitro: NCC(=O)NC[N+](=O)[O-] | NCC(=[OH+])NC[N+](=O)[O-] | 207.3
ethyl: CCCNC(=O)CN | CCCNC(=[OH+])CN | 222.7
4-pyridyl: NCC(=O)NCc1ccncc1 | NCC(=[OH+])NCc1ccncc1 | 217.9
4-chlorophenyl: NCC(=O)NCc1ccc(Cl)cc1 | NCC(=[OH+])NCc1ccc(Cl)cc1 | 220.5
carboxymethyl: NCC(=O)NCCC(=O)O | NCC(=[OH+])NCCC(=O)O | 224.5
methoxy: COCNC(=O)CN | COCNC(=[OH+])CN | 219.6
propargyl: C#CCCNC(=O)CN | C#CCCNC(=[OH+])CN | 222.1